Conformers, computed (gas phase, atoms numbered as in the SMILES, hydrogens last, machine-learned potential, ±0.1 kcal/mol):

**CC#CCSCc1ccco1**

{"conformer": "1", "shape": "C3-C4-S5-C6 -58°; C4-S5-C6-C7 -61°; S5-C6-C7-C8 100°", "energy_above_the_lowest_kcal_per_mol": 0.00}
{"conformer": "2", "shape": "C3-C4-S5-C6 -58°; C4-S5-C6-C7 -74°; S5-C6-C7-C8 -104°", "energy_above_the_lowest_kcal_per_mol": 1.06}
{"conformer": "3", "shape": "C3-C4-S5-C6 -81°; C4-S5-C6-C7 55°; S5-C6-C7-C8 -114°", "energy_above_the_lowest_kcal_per_mol": 1.81}
{"conformer": "4", "shape": "C3-C4-S5-C6 180°; C4-S5-C6-C7 65°; S5-C6-C7-C8 -105°", "energy_above_the_lowest_kcal_per_mol": 2.07}
{"conformer": "5", "shape": "C3-C4-S5-C6 -176°; C4-S5-C6-C7 -59°; S5-C6-C7-C8 -83°", "energy_above_the_lowest_kcal_per_mol": 2.50}

**OCCC/C=C/c1ccccc1**

{"conformer": "1", "shape": "H13-O1-C2-C3 64°; O1-C2-C3-C4 -74°; C2-C3-C4-C5 64°; C3-C4-C5-C6 -119°; C5-C6-C7-C8 165°", "energy_above_the_lowest_kcal_per_mol": 0.00}
{"conformer": "2", "shape": "H13-O1-C2-C3 -177°; O1-C2-C3-C4 62°; C2-C3-C4-C5 64°; C3-C4-C5-C6 -114°; C5-C6-C7-C8 -168°", "energy_above_the_lowest_kcal_per_mol": 0.30}
{"conformer": "3", "shape": "H13-O1-C2-C3 -66°; O1-C2-C3-C4 -60°; C2-C3-C4-C5 -66°; C3-C4-C5-C6 110°; C5-C6-C7-C8 -18°", "energy_above_the_lowest_kcal_per_mol": 0.66}
{"conformer": "4", "shape": "H13-O1-C2-C3 -179°; O1-C2-C3-C4 -63°; C2-C3-C4-C5 -179°; C3-C4-C5-C6 -117°; C5-C6-C7-C8 -11°", "energy_above_the_lowest_kcal_per_mol": 0.85}
{"conformer": "5", "shape": "H13-O1-C2-C3 61°; O1-C2-C3-C4 179°; C2-C3-C4-C5 -179°; C3-C4-C5-C6 -118°; C5-C6-C7-C8 168°", "energy_above_the_lowest_kcal_per_mol": 1.19}

**OCCC/C=C\c1ccccc1**

{"conformer": "1", "shape": "H13-O1-C2-C3 84°; O1-C2-C3-C4 -61°; C2-C3-C4-C5 -66°; C3-C4-C5-C6 102°; C5-C6-C7-C8 -127°", "energy_above_the_lowest_kcal_per_mol": 0.00}
{"conformer": "2", "shape": "H13-O1-C2-C3 60°; O1-C2-C3-C4 -72°; C2-C3-C4-C5 69°; C3-C4-C5-C6 -127°; C5-C6-C7-C8 138°", "energy_above_the_lowest_kcal_per_mol": 0.98}
{"conformer": "3", "shape": "H13-O1-C2-C3 69°; O1-C2-C3-C4 -67°; C2-C3-C4-C5 176°; C3-C4-C5-C6 -107°; C5-C6-C7-C8 -142°", "energy_above_the_lowest_kcal_per_mol": 1.38}
{"conformer": "4", "shape": "H13-O1-C2-C3 -180°; O1-C2-C3-C4 63°; C2-C3-C4-C5 -177°; C3-C4-C5-C6 -110°; C5-C6-C7-C8 -141°", "energy_above_the_lowest_kcal_per_mol": 1.51}
{"conformer": "5", "shape": "H13-O1-C2-C3 -61°; O1-C2-C3-C4 179°; C2-C3-C4-C5 65°; C3-C4-C5-C6 -130°; C5-C6-C7-C8 -43°", "energy_above_the_lowest_kcal_per_mol": 1.89}

**CN(C)[C@H]1CN(C(C)(C)C)CCO1**

{"conformer": "1", "shape": "C1-N2-C4-C5 -64°; C5-N6-C7-C8 62°; N2 on C4 equatorial; C7 on N6 equatorial", "energy_above_the_lowest_kcal_per_mol": 0.00}
{"conformer": "2", "shape": "C1-N2-C4-C5 170°; C5-N6-C7-C8 -55°; N2 on C4 axial; C7 on N6 equatorial", "energy_above_the_lowest_kcal_per_mol": 2.12}
{"conformer": "3", "shape": "C1-N2-C4-C5 -57°; C5-N6-C7-C8 172°; N2 on C4 axial; C7 on N6 equatorial", "energy_above_the_lowest_kcal_per_mol": 3.58}
{"conformer": "4", "shape": "C1-N2-C4-C5 57°; C5-N6-C7-C8 -65°", "energy_above_the_lowest_kcal_per_mol": 6.00}
{"conformer": "5", "shape": "C1-N2-C4-C5 174°; C5-N6-C7-C8 65°", "energy_above_the_lowest_kcal_per_mol": 6.50}